## Conformers (computed, gas phase, atoms numbered as in the SMILES, hydrogens last, from a machine-learned potential, ±0.004 eV)

### CS[C@H]1SC[C@H]2CC[C@H]3CCC[C@@H]3C[C@H]21

| conformer | shape | ΔE (eV) |
| --- | --- | --- |
| 1 | C1-S2-C3-S4 63° | 0.000 |
| 2 | C1-S2-C3-S4 156° | 0.046 |
| 3 | C1-S2-C3-S4 67° | 0.059 |
| 4 | C1-S2-C3-S4 69° | 0.074 |

### CS[C@H]1SC[C@H]2CC[C@@H]3CCC[C@H]3C[C@@H]21

| conformer | shape | ΔE (eV) |
| --- | --- | --- |
| 1 | C1-S2-C3-S4 -65° | 0.000 |
| 2 | C1-S2-C3-S4 -64° | 0.015 |
| 3 | C1-S2-C3-S4 62° | 0.043 |
| 4 | C1-S2-C3-S4 62° | 0.046 |
| 5 | C1-S2-C3-S4 -61° | 0.055 |

### CS[C@H]1SC[C@@H]2CC[C@H]3CCC[C@H]3C[C@@H]21

| conformer | shape | ΔE (eV) |
| --- | --- | --- |
| 1 | C1-S2-C3-S4 -65° | 0.000 |
| 2 | C1-S2-C3-S4 62° | 0.033 |
| 3 | C1-S2-C3-S4 149° | 0.093 |
| 4 | C1-S2-C3-S4 166° | 0.127 |
| 5 | C1-S2-C3-S4 167° | 0.142 |

### COCOC(=O)OCP(C)C

| conformer | shape | ΔE (eV) |
| --- | --- | --- |
| 1 | C1-O2-C3-O4 -71°; O2-C3-O4-C5 178°; C3-O4-C5-O6 1°; O4-C5-O7-C8 -177°; C5-O7-C8-P9 101° | 0.000 |
| 2 | C1-O2-C3-O4 70°; O2-C3-O4-C5 179°; C3-O4-C5-O6 0°; O4-C5-O7-C8 -177°; C5-O7-C8-P9 102° | 0.002 |
| 3 | C1-O2-C3-O4 -70°; O2-C3-O4-C5 -179°; C3-O4-C5-O6 0°; O4-C5-O7-C8 -179°; C5-O7-C8-P9 179° | 0.016 |
| 4 | C1-O2-C3-O4 -68°; O2-C3-O4-C5 -85°; C3-O4-C5-O6 -8°; O4-C5-O7-C8 177°; C5-O7-C8-P9 178° | 0.043 |
| 5 | C1-O2-C3-O4 74°; O2-C3-O4-C5 -102°; C3-O4-C5-O6 -1°; O4-C5-O7-C8 175°; C5-O7-C8-P9 -90° | 0.049 |

### CC(C)[C@H]1N[C@H](F)C[C@H]1S[C@@H]1CC[C@H]2[C@H](COC[C@@H]2N)C1

| conformer | shape | ΔE (eV) |
| --- | --- | --- |
| 1 | C1-C2-C4-N5 60°; C8-C9-S10-C11 -66°; C9-S10-C11-C12 -61°; C18-C19-N20-H47 61°; S10 on C11 equatorial; C19 on C14 axial; C16 on C15 equatorial; C13 on C14 equatorial; C21 on C15 axial; N20 on C19 equatorial | 0.000 |
| 2 | C1-C2-C4-N5 60°; C8-C9-S10-C11 -70°; C9-S10-C11-C12 -66°; C18-C19-N20-H47 178°; S10 on C11 equatorial; C19 on C14 axial; C16 on C15 equatorial; C13 on C14 equatorial; C21 on C15 axial; N20 on C19 equatorial | 0.032 |
| 3 | C1-C2-C4-N5 60°; C8-C9-S10-C11 -60°; C9-S10-C11-C12 -55°; C18-C19-N20-H47 179°; S10 on C11 equatorial; C19 on C14 axial; C16 on C15 equatorial; C13 on C14 equatorial; C21 on C15 axial; N20 on C19 equatorial | 0.033 |
| 4 | C1-C2-C4-N5 -57°; C8-C9-S10-C11 -171°; C9-S10-C11-C12 -166°; C18-C19-N20-H47 -75°; S10 on C11 equatorial; C19 on C14 axial; C16 on C15 equatorial; C13 on C14 equatorial; C21 on C15 axial; N20 on C19 equatorial | 0.067 |
| 5 | C1-C2-C4-N5 52°; C8-C9-S10-C11 -164°; C9-S10-C11-C12 -176°; C18-C19-N20-H47 -74°; S10 on C11 equatorial; C19 on C14 axial; C16 on C15 equatorial; C13 on C14 equatorial; C21 on C15 axial; N20 on C19 equatorial | 0.070 |

### C[P@](CC(=O)O)c1nncc(Cn2cc3ccccc3n2)n1

| conformer | shape | ΔE (eV) |
| --- | --- | --- |
| 1 | C1-P2-C3-C4 -43°; P2-C3-C4-O5 -78°; C3-C4-O6-H28 -177°; C1-P2-C7-N8 -20°; C10-C11-C12-N13 -56° | 0.000 |
| 2 | C1-P2-C3-C4 -68°; P2-C3-C4-O5 -92°; C3-C4-O6-H28 -160°; C1-P2-C7-N8 -165°; C10-C11-C12-N13 -180°; hydrogen bond O6-H···N21 2.07 Å | 0.003 |
| 3 | C1-P2-C3-C4 -38°; P2-C3-C4-O5 -68°; C3-C4-O6-H28 -178°; C1-P2-C7-N8 163°; C10-C11-C12-N13 -23° | 0.005 |
| 4 | C1-P2-C3-C4 -166°; P2-C3-C4-O5 -74°; C3-C4-O6-H28 -160°; C1-P2-C7-N8 -10°; C10-C11-C12-N13 -175°; hydrogen bond O6-H···N21 1.91 Å | 0.008 |
| 5 | C1-P2-C3-C4 -41°; P2-C3-C4-O5 -73°; C3-C4-O6-H28 -178°; C1-P2-C7-N8 174°; C10-C11-C12-N13 -45° | 0.023 |